## Conformers, calculated (gas phase, atoms numbered as in the SMILES, hydrogens last, ±0.004 eV)

### O=S(=O)(N[C@H]1CSCCC[C@@H]2CCN[C@@H]21)c1ccccc1

| conformer | shape | relative energy (eV) |
| --- | --- | --- |
| 1 | O1-S2-N4-C5 -50°; S2-N4-C5-C6 102°; O1-S2-C16-C17 15°; hydrogen bond N4-H···N14 2.13 Å | 0.000 |
| 2 | O1-S2-N4-C5 176°; S2-N4-C5-C6 101°; O1-S2-C16-C17 -37°; hydrogen bond N4-H···N14 2.13 Å | 0.001 |
| 3 | O1-S2-N4-C5 41°; S2-N4-C5-C6 126°; O1-S2-C16-C17 -7° | 0.058 |
| 4 | O1-S2-N4-C5 -54°; S2-N4-C5-C6 91°; O1-S2-C16-C17 16°; hydrogen bond N4-H···N14 2.11 Å | 0.058 |

### OC[C@H](Br)B(O)O

| conformer | shape | relative energy (eV) |
| --- | --- | --- |
| 1 | H8-O1-C2-C3 -66°; O1-C2-C3-Br4 64°; C2-C3-B5-O6 -152°; C3-B5-O6-H12 -178°; C3-B5-O7-H13 1°; hydrogen bond O7-H···O1 1.95 Å | 0.000 |
| 2 | H8-O1-C2-C3 80°; O1-C2-C3-Br4 -176°; C2-C3-B5-O6 -37°; C3-B5-O6-H12 3°; C3-B5-O7-H13 -6°; hydrogen bond O6-H···O1 1.95 Å | 0.134 |
| 3 | H8-O1-C2-C3 180°; O1-C2-C3-Br4 -173°; C2-C3-B5-O6 -40°; C3-B5-O6-H12 3°; C3-B5-O7-H13 -5°; hydrogen bond O6-H···O1 1.94 Å | 0.137 |
| 4 | H8-O1-C2-C3 175°; O1-C2-C3-Br4 -65°; C2-C3-B5-O6 -46°; C3-B5-O6-H12 -178°; C3-B5-O7-H13 -3° | 0.166 |